Conformers (computed, gas phase, atoms numbered as in the SMILES, hydrogens last, machine-learned potential, ±0.1 kcal/mol)

COCCO/C=C/O:

| conformer | shape | ΔE (kcal/mol) |
| --- | --- | --- |
| 1 | C1-O2-C3-C4 -176°; O2-C3-C4-O5 74°; C3-C4-O5-C6 -179°; C4-O5-C6-C7 0°; C6-C7-O8-H18 0° | 0.00 |
| 2 | C1-O2-C3-C4 176°; O2-C3-C4-O5 -71°; C3-C4-O5-C6 88°; C4-O5-C6-C7 137°; C6-C7-O8-H18 0° | 0.37 |
| 3 | C1-O2-C3-C4 82°; O2-C3-C4-O5 -76°; C3-C4-O5-C6 -179°; C4-O5-C6-C7 -1°; C6-C7-O8-H18 0° | 0.41 |
| 4 | C1-O2-C3-C4 -177°; O2-C3-C4-O5 73°; C3-C4-O5-C6 -178°; C4-O5-C6-C7 -2°; C6-C7-O8-H18 -138° | 0.49 |
| 5 | C1-O2-C3-C4 82°; O2-C3-C4-O5 178°; C3-C4-O5-C6 180°; C4-O5-C6-C7 1°; C6-C7-O8-H18 -1° | 1.12 |

COCCO/C=C\O:

| conformer | shape | ΔE (kcal/mol) |
| --- | --- | --- |
| 1 | C1-O2-C3-C4 177°; O2-C3-C4-O5 -58°; C3-C4-O5-C6 -69°; C4-O5-C6-C7 103°; C6-C7-O8-H18 -5°; hydrogen bond O8-H···O2 2.06 Å | 0.00 |
| 2 | C1-O2-C3-C4 -62°; O2-C3-C4-O5 -47°; C3-C4-O5-C6 -74°; C4-O5-C6-C7 101°; C6-C7-O8-H18 -12°; hydrogen bond O8-H···O2 1.90 Å | 1.00 |
| 3 | C1-O2-C3-C4 -176°; O2-C3-C4-O5 73°; C3-C4-O5-C6 -86°; C4-O5-C6-C7 -155°; C6-C7-O8-H18 1° | 2.07 |
| 4 | C1-O2-C3-C4 -87°; O2-C3-C4-O5 73°; C3-C4-O5-C6 -176°; C4-O5-C6-C7 -145°; C6-C7-O8-H18 0° | 2.98 |
| 5 | C1-O2-C3-C4 74°; O2-C3-C4-O5 -75°; C3-C4-O5-C6 -72°; C4-O5-C6-C7 148°; C6-C7-O8-H18 1° | 3.08 |

COCCO/C=C/S(C)(=O)=O:

| conformer | shape | ΔE (kcal/mol) |
| --- | --- | --- |
| 1 | C1-O2-C3-C4 -175°; O2-C3-C4-O5 73°; C3-C4-O5-C6 -177°; C4-O5-C6-C7 0°; C6-C7-S8-C9 -109° | 0.00 |
| 2 | C1-O2-C3-C4 179°; O2-C3-C4-O5 -180°; C3-C4-O5-C6 -179°; C4-O5-C6-C7 0°; C6-C7-S8-C9 110° | 0.19 |
| 3 | C1-O2-C3-C4 84°; O2-C3-C4-O5 -76°; C3-C4-O5-C6 -179°; C4-O5-C6-C7 -1°; C6-C7-S8-C9 110° | 0.87 |
| 4 | C1-O2-C3-C4 -179°; O2-C3-C4-O5 -176°; C3-C4-O5-C6 82°; C4-O5-C6-C7 1°; C6-C7-S8-C9 -111° | 1.04 |
| 5 | C1-O2-C3-C4 180°; O2-C3-C4-O5 -178°; C3-C4-O5-C6 -81°; C4-O5-C6-C7 173°; C6-C7-S8-C9 -109° | 1.74 |